Reaction energies (computed, gas phase, 298.15 K, ±0.6 kcal/mol)

reaction	reaction enthalpy (kcal/mol)	ΔG (kcal/mol)
C#CCNC(=O)CC + chlorine (ClCl) -> C#CCNC(=O)CCCl + hydrogen chloride (Cl)	-28.6	-27.4
FC1CCCN1 + chlorine (ClCl) -> FC1CC(Cl)CN1 + hydrogen chloride (Cl)	-29.3	-28.8
COC(=O)n1ccnc1 + chlorine (ClCl) -> COC(=O)n1ccnc1Cl + hydrogen chloride (Cl)	-23.0	-22.5